# Computed enthalpies of isomers (gas phase, 298.15 K)

## C7H14N2S (±0.2 kcal/mol)

| isomer | relative enthalpy (kcal/mol) |
| --- | --- |
| C1NC[C@H]2CCSC[C@@H]2N1 | 0.0 |
| C1NC[C@H]2CCSC[C@H]2N1 | 6.8 |

## C10H14FNO2S (±0.7 kcal/mol)

| isomer | relative enthalpy (kcal/mol) |
| --- | --- |
| C#CC[C@](C)(F)[C@]1(N)C[C@H](C=O)OCS1 | 50.7 |
| CS(=O)(=O)C[C@H](CN)c1ccc(F)cc1 | 4.3 |
| CC(C)c1cccc(S(=O)(=O)NCF)c1 | 0.0 |
| CC(C)CNS(=O)(=O)c1cccc(F)c1 | 3.5 |